**Computed isomers (isolated molecules, 298.15 K)**

C7H12FN3 (±0.2 kcal/mol):

isomer,enthalpy above the lowest of these (kcal/mol)
N#CN(N)C[C@H]1CC[C@@H](F)C1,0.0
N#CN(N)C[C@H]1CC[C@H](F)C1,1.2

C11H10N6O7 (±1 kcal/mol):

isomer,enthalpy above the lowest of these (kcal/mol)
COC(=O)N(C(=O)c1nnc(CO)n1C=O)c1nc(C(N)=O)co1,0.0
C=CNN[C@]1(OC(=O)O)C[C@]1(C(=O)O)C(=O)Nc1nc(C#N)no1,49.3
C[C@H](O/C(=C\c1nnn[nH]1)C(=O)Oc1cocc1C(N)=O)[N+](=O)[O-],96.8

C11H20N2O2 (±0.2 kcal/mol):

isomer,enthalpy above the lowest of these (kcal/mol)
CN(C[N+](=O)[O-])[C@]12CCCC[C@H]1CCC2,0.0
CN(C[N+](=O)[O-])[C@]12CCCC[C@@H]1CCC2,5.5